Torsional energies (calculated, gas phase, the rest relaxed at each angle, atoms numbered as in the SMILES, hydrogens last, ±0.1 kcal/mol)

CS(=O)(=O)/C=C/S

C1-S2-C5-C6 angle (degrees): torsional energy (kcal/mol)
0: 4.1
30: 4.3
60: 3.1
90: 0.7
120: 0.0
150: 2.1
180: 4.7
210: 2.1
240: 0.0
270: 0.7
300: 3.1
330: 4.3

FC(F)(F)O[C@@H]1C=CC1

F1-C2-O5-C6 angle (degrees): torsional energy (kcal/mol)
0: 2.5
30: 1.4
60: 0.0
90: 1.1
120: 2.5
150: 1.4
180: 0.0
210: 1.2
240: 2.5
270: 1.4
300: 0.0
330: 1.1

CC(=S)Oc1ccccc1

C1-C2-O4-C5 angle (degrees): torsional energy (kcal/mol)
0: 4.5
30: 5.2
60: 7.0
90: 8.5
120: 7.9
150: 2.2
180: 0.0
210: 2.2
240: 7.9
270: 8.5
300: 7.0
330: 5.2

c1ncc([C@@H]2CO2)o1

C3-C4-C5-C6 angle (degrees): torsional energy (kcal/mol)
0: 1.0
30: 1.2
60: 0.6
90: 1.2
120: 2.4
150: 1.8
180: 0.3
210: 0.1
240: 1.8
270: 3.5
300: 2.1
330: 0.9

CC(=O)CCBr

C1-C2-C4-C5 angle (degrees): torsional energy (kcal/mol)
0: 3.2
30: 2.6
60: 2.3
90: 1.9
120: 1.6
150: 0.7
180: 0.0
210: 0.7
240: 1.6
270: 1.9
300: 2.3
330: 2.6

C[Si](C)(C)[C@@H](O)Cl

C1-Si2-C5-O6 angle (degrees): torsional energy (kcal/mol)
0: 2.7
30: 1.4
60: 0.0
90: 1.3
120: 2.7
150: 1.3
180: 0.0
210: 1.4
240: 2.7
270: 1.3
300: 0.0
330: 1.3